Conformers of C=C(C)/C=C/C=C/C=C\C(F)F, computed (isolated molecules, atoms numbered as in the SMILES, hydrogens last, from a machine-learned potential, ±0.4 kJ/mol)

conformer	shape	ΔE (kJ/mol)
1	C1-C2-C4-C5 -180°; C4-C5-C6-C7 -180°; C6-C7-C8-C9 -180°; C8-C9-C10-F11 125°	0.0
2	C1-C2-C4-C5 -180°; C4-C5-C6-C7 -179°; C6-C7-C8-C9 38°; C8-C9-C10-F11 -98°	8.2
3	C1-C2-C4-C5 -32°; C4-C5-C6-C7 180°; C6-C7-C8-C9 180°; C8-C9-C10-F11 -121°	13.3
4	C1-C2-C4-C5 -180°; C4-C5-C6-C7 25°; C6-C7-C8-C9 179°; C8-C9-C10-F11 -122°	13.4